# Calculated conformers (gas phase, atoms numbered as in the SMILES, hydrogens last, ±0.004 eV)

## O=C[C@H](/C=C/Cc1ccccc1)c1ccco1

conformer,shape,relative energy (eV)
1,O1-C2-C3-C4 6°; C2-C3-C4-C5 -118°; C4-C5-C6-C7 -111°; C5-C6-C7-C8 -130°; C2-C3-C13-C14 39°,0.000
2,O1-C2-C3-C4 -116°; C2-C3-C4-C5 111°; C4-C5-C6-C7 2°; C5-C6-C7-C8 -87°; C2-C3-C13-C14 -105°,0.007
3,O1-C2-C3-C4 -116°; C2-C3-C4-C5 110°; C4-C5-C6-C7 -117°; C5-C6-C7-C8 -121°; C2-C3-C13-C14 -110°,0.015
4,O1-C2-C3-C4 -100°; C2-C3-C4-C5 -120°; C4-C5-C6-C7 1°; C5-C6-C7-C8 -88°; C2-C3-C13-C14 -127°,0.016
5,O1-C2-C3-C4 -118°; C2-C3-C4-C5 109°; C4-C5-C6-C7 119°; C5-C6-C7-C8 -74°; C2-C3-C13-C14 -111°,0.027

## O=C[C@H](/C=C\Cc1ccccc1)c1ccco1

conformer,shape,relative energy (eV)
1,O1-C2-C3-C4 -9°; C2-C3-C4-C5 175°; C4-C5-C6-C7 -39°; C5-C6-C7-C8 -59°; C2-C3-C13-C14 111°,0.000
2,O1-C2-C3-C4 -108°; C2-C3-C4-C5 83°; C4-C5-C6-C7 -125°; C5-C6-C7-C8 -87°; C2-C3-C13-C14 -110°,0.001
3,O1-C2-C3-C4 -114°; C2-C3-C4-C5 113°; C4-C5-C6-C7 104°; C5-C6-C7-C8 -54°; C2-C3-C13-C14 -112°,0.028

## O=C[C@H](/C=C/Cl)CCO

conformer,shape,relative energy (eV)
1,O1-C2-C3-C4 119°; C2-C3-C4-C5 116°; C2-C3-C7-C8 -176°; C3-C7-C8-O9 58°; C7-C8-O9-H18 -180°,0.000
2,O1-C2-C3-C4 106°; C2-C3-C4-C5 108°; C2-C3-C7-C8 -80°; C3-C7-C8-O9 49°; C7-C8-O9-H18 52°,0.009
3,O1-C2-C3-C4 110°; C2-C3-C4-C5 111°; C2-C3-C7-C8 -67°; C3-C7-C8-O9 -58°; C7-C8-O9-H18 179°,0.012
4,O1-C2-C3-C4 114°; C2-C3-C4-C5 109°; C2-C3-C7-C8 -71°; C3-C7-C8-O9 -60°; C7-C8-O9-H18 -72°,0.031
5,O1-C2-C3-C4 121°; C2-C3-C4-C5 -112°; C2-C3-C7-C8 -82°; C3-C7-C8-O9 49°; C7-C8-O9-H18 47°; hydrogen bond O9-H···O1 2.20 Å,0.060

## O=C[C@H](/C=C/Cl)CCl

conformer,shape,relative energy (eV)
1,O1-C2-C3-C4 119°; C2-C3-C4-C5 115°; C2-C3-C7-Cl8 -173°,0.000
2,O1-C2-C3-C4 96°; C2-C3-C4-C5 115°; C2-C3-C7-Cl8 -70°,0.019
3,O1-C2-C3-C4 119°; C2-C3-C4-C5 -27°; C2-C3-C7-Cl8 -174°,0.033
4,O1-C2-C3-C4 -164°; C2-C3-C4-C5 114°; C2-C3-C7-Cl8 63°,0.052
5,O1-C2-C3-C4 -11°; C2-C3-C4-C5 120°; C2-C3-C7-Cl8 62°,0.053

## O=C[C@H](/C=C\Cl)CCl

conformer,shape,relative energy (eV)
1,O1-C2-C3-C4 122°; C2-C3-C4-C5 86°; C2-C3-C7-Cl8 -176°,0.000
2,O1-C2-C3-C4 147°; C2-C3-C4-C5 83°; C2-C3-C7-Cl8 71°,0.017
3,O1-C2-C3-C4 9°; C2-C3-C4-C5 157°; C2-C3-C7-Cl8 -61°,0.023
4,O1-C2-C3-C4 148°; C2-C3-C4-C5 -49°; C2-C3-C7-Cl8 -171°,0.051
5,O1-C2-C3-C4 147°; C2-C3-C4-C5 -33°; C2-C3-C7-Cl8 74°,0.141

## O=C[C@H](/C=C\Cl)CF

conformer,shape,relative energy (eV)
1,O1-C2-C3-C4 123°; C2-C3-C4-C5 86°; C2-C3-C7-F8 -178°,0.000
2,O1-C2-C3-C4 148°; C2-C3-C4-C5 -48°; C2-C3-C7-F8 -172°,0.049
3,O1-C2-C3-C4 152°; C2-C3-C4-C5 -41°; C2-C3-C7-F8 73°,0.116
4,O1-C2-C3-C4 -16°; C2-C3-C4-C5 -60°; C2-C3-C7-F8 -161°,0.156
5,O1-C2-C3-C4 -8°; C2-C3-C4-C5 -113°; C2-C3-C7-F8 -65°,0.167